Proton affinities, computed (gas phase, 298.15 K, ±0.6 kcal/mol)

**FC(CC1CO1)Oc1ccccc1**

| ion formed | atom | proton affinity (kcal/mol) |
| --- | --- | --- |
| FC(CC1C[OH+]1)Oc1ccccc1 | O | 202.7 |
| FC(CC1CO1)[OH+]c1ccccc1 | O | 198.7 |

**COC(=O)Cc1cccc(P(=O)(O)O)c1**

| ion formed | atom | proton affinity (kcal/mol) |
| --- | --- | --- |
| COC(=O)Cc1cccc(P(O)(O)=[OH+])c1 | O | 214.0 |
| COC(=[OH+])Cc1cccc(P(=O)(O)O)c1 | O | 204.2 |
| COC(=O)Cc1cccc(P(=O)(O)[OH2+])c1 | O | 191.2 |
| C[OH+]C(=O)Cc1cccc(P(=O)(O)O)c1 | O | 183.8 |

**C#CC1CCSCC1**

| ion formed | atom | proton affinity (kcal/mol) |
| --- | --- | --- |
| C#CC1CC[SH+]CC1 | S | 204.8 |

**C=C(C)C(=O)CCC(=O)c1ccc(OC)cc1**

| ion formed | atom | proton affinity (kcal/mol) |
| --- | --- | --- |
| C=C(C)C(=O)CCC(=[OH+])c1ccc(OC)cc1 | O | 224.6 |
| C=C(C)C(=O)CCC(=O)c1ccc([OH+]C)cc1 | O | 186.5 |

**C=COc1nccc2nc(NO)ccc12**

| ion formed | atom | proton affinity (kcal/mol) |
| --- | --- | --- |
| C=COc1nccc2[nH+]c(NO)ccc12 | N | 227.4 |
| C=COc1[nH+]ccc2nc(NO)ccc12 | N | 226.9 |
| C=COc1nccc2nc([NH2+]O)ccc12 | N | 205.8 |
| C=C[OH+]c1nccc2nc(NO)ccc12 | O | 183.4 |

**C=COc1ccccc1**

| ion formed | atom | proton affinity (kcal/mol) |
| --- | --- | --- |
| C=C[OH+]c1ccccc1 | O | 182.8 |